**Calculated geometry (gas phase, Å, at the energy minimum)**

13
C4H3F5O
F -0.0363 2.5497 -0.6314
H 0.2197 0.7898 1.3195
H -0.1547 -0.7720 -1.3625
C -0.9655 1.6505 -0.2980
H 0.9158 -2.6442 0.1300
C -0.3233 0.5017 0.4294
C 0.0390 -0.7068 -0.2992
F 1.4575 -1.2968 1.4792
F -1.8625 2.2600 0.4765
C 1.1551 -1.5837 0.1944
F 2.2549 -1.3406 -0.5590
O -1.1161 -0.6692 0.5312
F -1.5838 1.2615 -1.4102

Structure: FC(F)[C@H]1O[C@@H]1C(F)(F)F

23
C10H10F2O
H -1.7455 -0.0749 0.3703
H 1.8323 0.9471 -0.8586
C -1.1340 -0.9132 0.0635
C 0.2362 -0.9013 0.3237
C 0.8843 0.2811 0.9965
F -0.7885 4.3146 0.5442
C 0.4274 -3.0631 -0.7486
C 1.0093 -1.9846 -0.0910
C -0.9400 -3.0689 -0.9985
H 2.0733 -1.9869 0.1104
H -2.7833 -1.9905 -0.7796
C -1.7193 -1.9917 -0.5900
H 0.2293 0.6987 1.7588
H 0.5656 3.0290 -1.2464
H -1.3961 -3.9077 -1.5042
C 1.2619 1.3304 -0.0179
H 1.7990 -0.0360 1.4998
C 0.5266 2.5719 -0.2638
H -0.6508 2.6172 1.5609
C -0.6778 2.9634 0.5308
O 1.7488 2.5842 0.4702
H 1.0397 -3.8975 -1.0599
F -1.7982 2.4787 -0.0703

Structure: FC(F)[C@H]1O[C@H]1Cc1ccccc1

23
C10H10F2O
F 2.0678 -3.0411 -2.7749
C -0.8020 1.7873 2.3585
H -1.2082 2.1102 -1.4632
H -1.4370 -1.2487 -0.3405
C -1.0926 2.0179 -0.3908
F 2.5185 -4.1197 -0.9322
O 1.0085 -1.8166 0.4215
H -0.6879 1.6926 3.4291
H 0.0693 -3.1360 -0.9687
H -0.5553 -0.3149 1.9976
C 0.6334 -1.0131 -0.7064
C -0.8777 0.7615 0.1703
C -0.7318 0.6565 1.5551
H -1.3349 4.1200 -0.0374
H 3.0101 -2.2133 -1.2169
H -1.0531 -0.2228 -1.7220
C 2.1934 -2.9017 -1.4292
C -1.1647 3.1522 0.4125
H -1.0746 3.9176 2.4156
H 1.4104 -0.3201 -1.0158
C 0.8943 -2.4414 -0.8541
C -0.7664 -0.4652 -0.6973
C -1.0194 3.0388 1.7893

Structure: FC(F)[C@H]1O[C@@H]1Cc1ccccc1

10
C3H3F3O
C 0.3965 0.3638 -0.2157
F -0.2788 1.4737 1.7148
H 0.9979 -1.1045 -1.7998
F -1.7463 1.1753 0.1257
C -0.7031 0.5987 0.7724
O 1.3921 -0.5938 0.2096
H -1.0406 -0.3097 1.2635
F -0.3470 -1.9125 -0.5421
C 0.5504 -0.9449 -0.8293
H 0.7789 1.2540 -0.6992

Structure: FC(F)[C@H]1O[C@H]1F

14
C4H3F5O2
F 0.6145 -3.1310 0.0684
F -2.2090 1.9318 -1.1420
O 1.3775 -0.2429 -0.6465
H 1.0493 1.3344 0.7246
C 0.5835 0.4831 0.2470
C 0.9463 -0.8847 0.5655
H -0.7849 -1.7892 -0.3880
F -0.7208 2.9209 0.0599
F -0.6761 -2.2016 1.5653
C -0.9510 1.8950 -0.7612
F -0.1675 2.0579 -1.8213
H 1.7229 -1.0880 1.2925
O -0.7378 0.7066 -0.1469
C -0.0469 -1.9924 0.3826

Structure: FC(F)[C@H]1O[C@H]1OC(F)(F)F

17
C6H9FO
H 1.9749 -1.1550 0.6815
H 0.1405 1.3446 -1.7531
H 0.0795 -1.0061 -0.9314
C -1.1810 -0.3716 0.6508
C 1.9024 0.8422 -0.4043
H 2.5159 1.6580 -0.0313
C 1.4208 -0.2235 0.6043
H 2.4008 0.3815 -1.2553
F -2.3831 -1.3952 -1.1843
C -2.3882 -0.9722 0.1042
C 0.4208 1.1407 -0.7229
H 0.0350 1.9352 -0.0827
C 0.0701 -0.2516 -0.1473
H -1.2859 0.3193 1.4820
O -1.6261 -1.7254 0.9758
H 1.2984 0.2040 1.6001
H -3.3947 -0.7248 0.4138

Structure: F[C@H]1O[C@H]1C1CCC1